Binding of pairs of molecules (calculated, isolated molecules, best geometry found, against the relaxed molecules far apart, ±0.1 kcal/mol)

{"pair": "NC(=O)NCl with C#C", "binding_energy_kcal_per_mol": 5.1, "closest_contact": "O···H 2.32 Å"}
{"pair": "c1ccsc1 with CF", "binding_energy_kcal_per_mol": 2.4, "closest_contact": "H···F 2.53 Å"}
{"pair": "CC(Br)=C=O with S", "binding_energy_kcal_per_mol": 2.8, "closest_contact": "Br···H 2.97 Å"}
{"pair": "NCNC(N)=O with C1CO1", "binding_energy_kcal_per_mol": 7.4, "closest_contact": "H···O 2.08 Å"}
{"pair": "c1ccccc1 with CSSC", "binding_energy_kcal_per_mol": 3.8, "closest_contact": "C···H 2.85 Å"}
{"pair": "OC[C@@H](O)CBr with CNC(C)=O", "binding_energy_kcal_per_mol": 7.2, "closest_contact": "O···H 1.97 Å"}
{"pair": "N#C/C=C/F with CC(N)=O", "binding_energy_kcal_per_mol": 6.9, "closest_contact": "H···O 2.31 Å"}
{"pair": "C[C@@H](N)N=O with c1ccsc1", "binding_energy_kcal_per_mol": 4.2, "closest_contact": "H···C 2.74 Å"}
{"pair": "CCCC(C)=O with C=C", "binding_energy_kcal_per_mol": 2.8, "closest_contact": "H···H 2.47 Å"}
{"pair": "c1ccncc1 with C=O", "binding_energy_kcal_per_mol": 4.8, "closest_contact": "H···O 2.44 Å"}
{"pair": "CSCCCCl with c1ccncc1", "binding_energy_kcal_per_mol": 4.2, "closest_contact": "H···N 2.50 Å"}
{"pair": "C[N+](=O)[O-] with O=S=O", "binding_energy_kcal_per_mol": 5.1, "closest_contact": "H···O 2.68 Å"}